# Bonds broken and formed (computed, isolated molecules, 298.15 K, bond dissociation enthalpies in kcal/mol, ±0.6 kcal/mol)

CCc1c[nH]c2cc(Br)ccc12 + hydrogen ([H][H]) -> Brc1ccc2cc[nH]c2c1 + ethane (CC)
Broken: C-C in CCc1c[nH]c2cc(Br)ccc12 109.6, H-H in hydrogen ([H][H]) 104.1
Formed: C-H in Brc1ccc2cc[nH]c2c1 120.1, C-H in ethane (CC) 101.0
ΔH = 213.7 - 221.1 = -7.4 kcal/mol

CCc1c[nH]c2cc(C(=O)OC)ccc12 + hydrogen ([H][H]) -> methanol (CO) + CCc1c[nH]c2cc(C=O)ccc12
Broken: O-C in CCc1c[nH]c2cc(C(=O)OC)ccc12 99.8, H-H in hydrogen ([H][H]) 104.1
Formed: O-H in methanol (CO) 104.7, C-H in CCc1c[nH]c2cc(C=O)ccc12 90.7
ΔH = 203.9 - 195.4 = 8.5 kcal/mol

CCc1c[nH]c2cc(C(C)=O)ccc12 + methane (C) -> CCc1c[nH]c2cc(C)ccc12 + acetaldehyde (CC=O)
Broken: C-C in CCc1c[nH]c2cc(C(C)=O)ccc12 99.5, C-H in methane (C) 104.7
Formed: C-C in CCc1c[nH]c2cc(C)ccc12 103.1, C-H in acetaldehyde (CC=O) 89.1
ΔH = 204.2 - 192.2 = 12.0 kcal/mol